**Bond lengths and angles, calculated (isolated molecules, atoms numbered as in the SMILES, hydrogens last)**

**C=CC/C=C\c1cccc(CN)c1**

| bond | length (Å) |
| --- | --- |
| C1=C2 | 1.332 |
| C2-C3 | 1.505 |
| C3-C4 | 1.497 |
| C4=C5 | 1.340 |
| C5-C6 | 1.472 |
| C6:C7 | 1.398 |
| C7:C8 | 1.389 |
| C8:C9 | 1.390 |
| C9:C10 | 1.394 |
| C10-C11 | 1.508 |
| C11-N12 | 1.465 |
| C10:C13 | 1.393 |
| C13:C6 | 1.398 |
| C1-H14 | 1.082 |
| C1-H15 | 1.080 |
| C2-H16 | 1.084 |
| C3-H17 | 1.094 |
| C3-H18 | 1.092 |
| C4-H19 | 1.084 |
| C5-H20 | 1.084 |
| C7-H21 | 1.082 |
| C8-H22 | 1.081 |
| C9-H23 | 1.083 |
| C11-H24 | 1.090 |
| C11-H25 | 1.090 |
| N12-H26 | 1.013 |
| N12-H27 | 1.013 |
| C13-H28 | 1.083 |

| angle | value (degrees) |
| --- | --- |
| C1-C2-C3 | 125.4 |
| C2-C3-C4 | 114.7 |
| C3-C4-C5 | 127.1 |
| C4-C5-C6 | 127.2 |
| C5-C6-C7 | 119.3 |
| C5-C6-C13 | 122.3 |
| C7-C6-C13 | 118.4 |
| C6-C7-C8 | 120.6 |
| C7-C8-C9 | 120.1 |
| C8-C9-C10 | 120.4 |
| C9-C10-C11 | 120.6 |
| C9-C10-C13 | 119.0 |
| C11-C10-C13 | 120.3 |
| C10-C11-N12 | 114.8 |

**C=CC/C=C/c1cccc(O)c1**

| bond | length (Å) |
| --- | --- |
| C1=C2 | 1.332 |
| C2-C3 | 1.502 |
| C3-C4 | 1.500 |
| C4=C5 | 1.337 |
| C5-C6 | 1.468 |
| C6:C7 | 1.395 |
| C7:C8 | 1.392 |
| C8:C9 | 1.386 |
| C9:C10 | 1.393 |
| C10-O11 | 1.365 |
| C10:C12 | 1.386 |
| C12:C6 | 1.400 |
| C1-H13 | 1.080 |
| C1-H14 | 1.082 |
| C2-H15 | 1.085 |
| C3-H16 | 1.092 |
| C3-H17 | 1.092 |
| C4-H18 | 1.085 |
| C5-H19 | 1.086 |
| C7-H20 | 1.081 |
| C8-H21 | 1.081 |
| C9-H22 | 1.080 |
| O11-H23 | 0.960 |
| C12-H24 | 1.083 |

| angle | value (degrees) |
| --- | --- |
| C1-C2-C3 | 124.4 |
| C2-C3-C4 | 111.4 |
| C3-C4-C5 | 123.8 |
| C4-C5-C6 | 126.8 |
| C5-C6-C7 | 118.9 |
| C5-C6-C12 | 122.5 |
| C7-C6-C12 | 118.7 |
| C6-C7-C8 | 120.5 |
| C7-C8-C9 | 120.7 |
| C8-C9-C10 | 119.0 |
| C9-C10-O11 | 117.0 |
| C9-C10-C12 | 120.8 |
| O11-C10-C12 | 122.2 |
| C10-C12-C6 | 120.4 |

**C=CC/C=C/c1cccc(S)c1**

| bond | length (Å) |
| --- | --- |
| C1=C2 | 1.332 |
| C2-C3 | 1.502 |
| C3-C4 | 1.500 |
| C4=C5 | 1.337 |
| C5-C6 | 1.468 |
| C6:C7 | 1.396 |
| C7:C8 | 1.390 |
| C8:C9 | 1.387 |
| C9:C10 | 1.397 |
| C10-S11 | 1.764 |
| C10:C12 | 1.390 |
| C12:C6 | 1.398 |
| C1-H13 | 1.082 |
| C1-H14 | 1.080 |
| C2-H15 | 1.085 |
| C3-H16 | 1.092 |
| C3-H17 | 1.093 |
| C4-H18 | 1.085 |
| C5-H19 | 1.086 |
| C7-H20 | 1.082 |
| C8-H21 | 1.081 |
| C9-H22 | 1.081 |
| S11-H23 | 1.336 |
| C12-H24 | 1.082 |

| angle | value (degrees) |
| --- | --- |
| C1-C2-C3 | 124.3 |
| C2-C3-C4 | 111.5 |
| C3-C4-C5 | 123.9 |
| C4-C5-C6 | 126.3 |
| C5-C6-C7 | 119.0 |
| C5-C6-C12 | 122.3 |
| C7-C6-C12 | 118.7 |
| C6-C7-C8 | 120.6 |
| C7-C8-C9 | 120.5 |
| C8-C9-C10 | 119.5 |
| C9-C10-S11 | 117.4 |
| C9-C10-C12 | 120.0 |
| S11-C10-C12 | 122.6 |
| C10-C12-C6 | 120.7 |

**C=CC/C=C\c1cccc(S)c1**

| bond | length (Å) |
| --- | --- |
| C1=C2 | 1.332 |
| C2-C3 | 1.505 |
| C3-C4 | 1.497 |
| C4=C5 | 1.340 |
| C5-C6 | 1.472 |
| C6:C7 | 1.398 |
| C7:C8 | 1.388 |
| C8:C9 | 1.389 |
| C9:C10 | 1.394 |
| C10-S11 | 1.764 |
| C10:C12 | 1.393 |
| C12:C6 | 1.397 |
| C1-H13 | 1.082 |
| C1-H14 | 1.080 |
| C2-H15 | 1.084 |
| C3-H16 | 1.093 |
| C3-H17 | 1.093 |
| C4-H18 | 1.084 |
| C5-H19 | 1.084 |
| C7-H20 | 1.082 |
| C8-H21 | 1.081 |
| C9-H22 | 1.081 |
| S11-H23 | 1.337 |
| C12-H24 | 1.082 |

| angle | value (degrees) |
| --- | --- |
| C1-C2-C3 | 125.4 |
| C2-C3-C4 | 114.8 |
| C3-C4-C5 | 127.0 |
| C4-C5-C6 | 127.0 |
| C5-C6-C7 | 119.4 |
| C5-C6-C12 | 121.6 |
| C7-C6-C12 | 118.9 |
| C6-C7-C8 | 120.4 |
| C7-C8-C9 | 120.6 |
| C8-C9-C10 | 119.5 |
| C9-C10-S11 | 117.8 |
| C9-C10-C12 | 120.0 |
| S11-C10-C12 | 122.2 |
| C10-C12-C6 | 120.6 |

**C=CC/C=C\c1cccc(SC)c1**

| bond | length (Å) |
| --- | --- |
| C1=C2 | 1.332 |
| C2-C3 | 1.505 |
| C3-C4 | 1.498 |
| C4=C5 | 1.340 |
| C5-C6 | 1.472 |
| C6:C7 | 1.395 |
| C7:C8 | 1.391 |
| C8:C9 | 1.386 |
| C9:C10 | 1.399 |
| C10-S11 | 1.759 |
| S11-C12 | 1.795 |
| C10:C13 | 1.392 |
| C13:C6 | 1.400 |
| C1-H14 | 1.082 |
| C1-H15 | 1.080 |
| C2-H16 | 1.085 |
| C3-H17 | 1.093 |
| C3-H18 | 1.094 |
| C4-H19 | 1.084 |
| C5-H20 | 1.084 |
| C7-H21 | 1.082 |
| C8-H22 | 1.081 |
| C9-H23 | 1.082 |
| C12-H24 | 1.087 |
| C12-H25 | 1.088 |
| C12-H26 | 1.088 |
| C13-H27 | 1.079 |

| angle | value (degrees) |
| --- | --- |
| C1-C2-C3 | 125.4 |
| C2-C3-C4 | 114.9 |
| C3-C4-C5 | 127.1 |
| C4-C5-C6 | 127.2 |
| C5-C6-C7 | 119.4 |
| C5-C6-C13 | 121.5 |
| C7-C6-C13 | 119.1 |
| C6-C7-C8 | 120.2 |
| C7-C8-C9 | 120.5 |
| C8-C9-C10 | 119.9 |
| C9-C10-S11 | 116.6 |
| C9-C10-C13 | 119.6 |
| S11-C10-C13 | 123.8 |
| C10-S11-C12 | 102.6 |